Isomers (computed, gas phase, 298.15 K)

C5H10BNO4 (±0.9 kJ/mol)

| isomer | ΔH relative to the lowest isomer listed (kJ/mol) |
| --- | --- |
| NC[C@@H]1C(=O)OC[C@@H]1B(O)O | 0.0 |
| NC[C@@H]1C(=O)OC[C@H]1B(O)O | 4.3 |

C11H14OS (±1 kJ/mol)

| isomer | ΔH relative to the lowest isomer listed (kJ/mol) |
| --- | --- |
| C[S@@](=O)[C@H](c1ccccc1)C1CC1 | 0.0 |
| C[S@@](=O)[C@@H](c1ccccc1)C1CC1 | 1.9 |

C9H12N2O2 (±2 kJ/mol)

| isomer | ΔH relative to the lowest isomer listed (kJ/mol) |
| --- | --- |
| COC(=O)c1cncc(N(C)C)c1 | 0.0 |
| COC(=O)c1cnccc1N(C)C | 7.4 |
| COC(=O)c1ccncc1N(C)C | 24.8 |
| CC(C)(C)c1cncc([N+](=O)[O-])c1 | 218.2 |
| CC(C)(C)c1cnccc1[N+](=O)[O-] | 245.8 |

C5H6F3NO2 (±0.9 kJ/mol)

| isomer | ΔH relative to the lowest isomer listed (kJ/mol) |
| --- | --- |
| CC(=O)O/C=N\CC(F)(F)F | 0.0 |
| CC(=O)O/C=N/CC(F)(F)F | 2.7 |

C7H6N2O2 (±0.9 kJ/mol)

| isomer | ΔH relative to the lowest isomer listed (kJ/mol) |
| --- | --- |
| C#CC/C=N\OC(=O)CC#N | 0.0 |
| C#CC/C=N/OC(=O)CC#N | 1.1 |

C14H12N2O (±3 kJ/mol)

| isomer | ΔH relative to the lowest isomer listed (kJ/mol) |
| --- | --- |
| c1ccc(OCc2nc3ccccc3[nH]2)cc1 | 0.0 |
| CCOc1cc2ccncc2c2ccncc12 | 1.7 |
| CCOc1ccc2ncc3ccncc3c2c1 | 3.7 |
| O=C(c1ccccn1)[C@@H]1CNc2ccccc21 | 23.3 |
| O=C1N[C@@H](c2ccncc2)[C@H]1c1ccccc1 | 41.5 |
| N#Cc1ccc([C@H]2C=C[C@@H](C(N)=O)C=C2)cc1 | 46.2 |
| C/N=C(/Cc1ccc(C#N)cc1)c1ccco1 | 134.3 |
| C/N=C(\Cc1ccco1)c1ccc(C#N)cc1 | 136.4 |
| C(=C\Oc1ccccc1)/C=N/c1ccncc1 | 147.6 |
| C=C[C@@H](OC/C=C\C#N)c1ccc(C#N)cc1 | 210.6 |
| OCCc1ccccc1C#Cc1cccnn1 | 265.4 |
| C(#C[C@@H]1CCc2nnoc2C1)c1ccccc1 | 295.5 |